# Acidities (calculated, isolated molecules, 298.15 K, from a machine-learned potential, ±2 kJ/mol)

## NC1CNCC(C(=O)O)C1

ion formed	atom	deprotonation enthalpy (kJ/mol)
NC1CNCC(C(=O)[O-])C1	O	1420.7
NC1CNC[C-](C(=O)O)C1	C	1522.4

## NC1CNCC(O)C1

ion formed	atom	deprotonation enthalpy (kJ/mol)
NC1CNCC([O-])C1	O	1535.4
[NH-]C1CNCC(O)C1	N	1570.0
NC1C[N-]CC(O)C1	N	1594.7

## NC1CNCC1(F)CCO

ion formed	atom	deprotonation enthalpy (kJ/mol)
NC1CNCC1(F)CC[O-]	O	1524.6
NC1C[N-]CC1(F)CCO	N	1591.3

## NC1CNc2snnc21

ion formed	atom	deprotonation enthalpy (kJ/mol)
NC1C[N-]c2snnc21	N	1434.9
[NH-]C1CNc2snnc21	N	1597.7